Electron affinities of radicals, calculated (gas phase, 298.15 K, from a machine-learned potential, ±0.5 kcal/mol)

| radical | anion | electron affinity (kcal/mol) |
| --- | --- | --- |
| CC(=O)Nc1ncsc1S(=O)(=O)NC12CCNCC1[N]CN2 | CC(=O)Nc1ncsc1S(=O)(=O)NC12CCNCC1[N-]CN2 | 45.5 |
| [CH2]C(=O)Nc1ncsn1 | [CH2-]C(=O)Nc1ncsn1 | 46.8 |
| [CH2]C(=O)Nc1nn[nH]n1 | [CH2-]C(=O)Nc1nn[nH]n1 | 48.1 |
| [CH2]C(=O)Nc1ncsc1S(=O)(=O)NC12CCNCC1NCN2 | [CH2-]C(=O)Nc1ncsc1S(=O)(=O)NC12CCNCC1NCN2 | 52.0 |
| [CH2]C(=O)Nc1nnco1 | [CH2-]C(=O)Nc1nnco1 | 52.8 |
| CC(=O)Nc1nnnn1C(=O)C[CH]C(=O)OCCN | CC(=O)Nc1nnnn1C(=O)C[CH-]C(=O)OCCN | 53.4 |
| [CH2]C(=O)Nc1nn[nH]c1C(F)F | [CH2-]C(=O)Nc1nn[nH]c1C(F)F | 53.6 |
| [CH2]C(=O)Nc1nncc(B(O)O)n1 | [CH2-]C(=O)Nc1nncc(B(O)O)n1 | 55.1 |
| [CH2]C(=O)Nc1nnnn1C=NO | [CH2-]C(=O)Nc1nnnn1C=NO | 58.8 |
| [CH2]C(=O)Nc1nnnn1C(=O)CCC(=O)OCCN | [CH2-]C(=O)Nc1nnnn1C(=O)CCC(=O)OCCN | 60.3 |
| CC(=O)[N]c1ncsn1 | CC(=O)[N-]c1ncsn1 | 68.4 |
| CC(=O)[N]c1nn[nH]n1 | CC(=O)[N-]c1nn[nH]n1 | 71.4 |
| CC(=O)[N]c1nn[nH]c1C(F)F | CC(=O)[N-]c1nn[nH]c1C(F)F | 74.6 |
| CC(=O)[N]c1nnco1 | CC(=O)[N-]c1nnco1 | 76.3 |
| CC(=O)Nc1nnnn1C(=O)[CH]CC(=O)OCCN | CC(=O)Nc1nnnn1C(=O)[CH-]CC(=O)OCCN | 77.4 |
| CC(=O)Nc1nnnn1C=N[O] | CC(=O)Nc1nnnn1C=N[O-] | 77.7 |
| CC(=O)[N]c1nncc(B(O)O)n1 | CC(=O)[N-]c1nncc(B(O)O)n1 | 79.6 |
| CC(=O)[N]c1ncsc1S(=O)(=O)NC12CCNCC1NCN2 | CC(=O)[N-]c1ncsc1S(=O)(=O)NC12CCNCC1NCN2 | 79.6 |
| CC(=O)[N]c1nnnn1C(=O)CCC(=O)OCCN | CC(=O)[N-]c1nnnn1C(=O)CCC(=O)OCCN | 85.2 |
| CC(=O)NC1=C(C(F)F)[N]N=N1 | CC(=O)Nc1nn[n-]c1C(F)F | 86.6 |
| CC(=O)[N]c1nnnn1C=NO | CC(=O)[N-]c1nnnn1C=NO | 88.8 |
| CC(=O)NC1=N[N]N=N1 | CC(=O)Nc1nn[n-]n1 | 91.0 |
| CC(=O)Nc1ncsc1S(=O)(=O)[N]C12CCNCC1NCN2 | CC(=O)Nc1ncsc1S(=O)(=O)[N-]C12CCNCC1NCN2 | 92.1 |
| CC(=O)Nc1nncc(B([O])O)n1 | CC(=O)Nc1nncc(B([O-])O)n1 | 93.7 |